**Calculated conformers of C[C@H](c1ccccn1)[C@H]1CCS[C@@H]2CCCC[C@@H]3CCC[C@]321 (gas phase, atoms numbered as in the SMILES, hydrogens last, ±0.004 eV)**

conformer	shape	energy above the lowest (eV)
1	C1-C2-C3-C4 -47°; C1-C2-C9-C10 81°; C2 on C9 equatorial; C14 on C13 axial; C21 on C22 axial; C18 on C22 equatorial	0.000
2	C1-C2-C3-C4 -51°; C1-C2-C9-C10 78°; C2 on C9 equatorial; C14 on C13 axial; C21 on C22 axial; C18 on C22 equatorial	0.002
3	C1-C2-C3-C4 -51°; C1-C2-C9-C10 77°; C2 on C9 equatorial; C14 on C13 axial; C21 on C22 axial; C18 on C22 equatorial	0.159
4	C1-C2-C3-C4 161°; C1-C2-C9-C10 -72°; C2 on C9 equatorial; C14 on C13 axial; C21 on C22 axial; C18 on C22 equatorial	0.210